# Bond lengths and angles (calculated, gas phase, atoms numbered as in the SMILES, hydrogens last)

## NC(=O)c1cccc(C(=O)NCC=O)c1

{"bond": "N1-C2", "length_angstrom": 1.361}
{"bond": "C2=O3", "length_angstrom": 1.217}
{"bond": "C2-C4", "length_angstrom": 1.498}
{"bond": "C4:C5", "length_angstrom": 1.395}
{"bond": "C5:C6", "length_angstrom": 1.387}
{"bond": "C6:C7", "length_angstrom": 1.391}
{"bond": "C7:C8", "length_angstrom": 1.393}
{"bond": "C8-C9", "length_angstrom": 1.496}
{"bond": "C9=O10", "length_angstrom": 1.222}
{"bond": "C9-N11", "length_angstrom": 1.355}
{"bond": "N11-C12", "length_angstrom": 1.433}
{"bond": "C12-C13", "length_angstrom": 1.500}
{"bond": "C13=O14", "length_angstrom": 1.207}
{"bond": "C8:C15", "length_angstrom": 1.393}
{"bond": "C15:C4", "length_angstrom": 1.390}

{"angle": "N1-C2-O3", "value_degrees": 122.2}
{"angle": "N1-C2-C4", "value_degrees": 116.3}
{"angle": "O3-C2-C4", "value_degrees": 121.5}
{"angle": "C2-C4-C5", "value_degrees": 117.3}
{"angle": "C2-C4-C15", "value_degrees": 123.1}
{"angle": "C5-C4-C15", "value_degrees": 119.6}
{"angle": "C4-C5-C6", "value_degrees": 120.1}
{"angle": "C5-C6-C7", "value_degrees": 120.2}
{"angle": "C6-C7-C8", "value_degrees": 120.1}
{"angle": "C7-C8-C9", "value_degrees": 123.5}
{"angle": "C7-C8-C15", "value_degrees": 119.6}
{"angle": "C9-C8-C15", "value_degrees": 116.9}
{"angle": "C8-C9-O10", "value_degrees": 121.8}
{"angle": "C8-C9-N11", "value_degrees": 116.6}

## CC(=O)N[C@H]1C[C@H](Oc2cnccn2)[C@H](P(C)C)[C@H](S(C)(=O)=O)C1

{"bond": "C1-C2", "length_angstrom": 1.508}
{"bond": "C2=O3", "length_angstrom": 1.219}
{"bond": "C2-N4", "length_angstrom": 1.363}
{"bond": "N4-C5", "length_angstrom": 1.457}
{"bond": "C5-C6", "length_angstrom": 1.530}
{"bond": "C6-C7", "length_angstrom": 1.515}
{"bond": "C7-O8", "length_angstrom": 1.431}
{"bond": "O8-C9", "length_angstrom": 1.344}
{"bond": "C9:C10", "length_angstrom": 1.408}
{"bond": "C10:N11", "length_angstrom": 1.319}
{"bond": "N11:C12", "length_angstrom": 1.345}
{"bond": "C12:C13", "length_angstrom": 1.379}
{"bond": "C13:N14", "length_angstrom": 1.344}
{"bond": "C7-C15", "length_angstrom": 1.539}
{"bond": "C15-P16", "length_angstrom": 1.882}
{"bond": "P16-C17", "length_angstrom": 1.838}
{"bond": "P16-C18", "length_angstrom": 1.836}
{"bond": "C15-C19", "length_angstrom": 1.543}
{"bond": "C19-S20", "length_angstrom": 1.793}
{"bond": "S20-C21", "length_angstrom": 1.767}
{"bond": "S20=O22", "length_angstrom": 1.435}
{"bond": "S20=O23", "length_angstrom": 1.437}
{"bond": "C19-C24", "length_angstrom": 1.529}
{"bond": "C24-C5", "length_angstrom": 1.526}
{"bond": "N14:C9", "length_angstrom": 1.316}

{"angle": "C1-C2-O3", "value_degrees": 122.5}
{"angle": "C1-C2-N4", "value_degrees": 115.6}
{"angle": "O3-C2-N4", "value_degrees": 121.8}
{"angle": "C2-N4-C5", "value_degrees": 120.9}
{"angle": "N4-C5-C6", "value_degrees": 111.4}
{"angle": "N4-C5-C24", "value_degrees": 109.3}
{"angle": "C6-C5-C24", "value_degrees": 110.9}
{"angle": "C5-C6-C7", "value_degrees": 110.7}
{"angle": "C6-C7-O8", "value_degrees": 107.1}
{"angle": "C6-C7-C15", "value_degrees": 112.6}
{"angle": "O8-C7-C15", "value_degrees": 113.1}
{"angle": "C7-O8-C9", "value_degrees": 117.6}
{"angle": "O8-C9-C10", "value_degrees": 116.3}
{"angle": "O8-C9-N14", "value_degrees": 121.2}